Tautomers (calculated, gas phase, 298.15 K, ±0.5 kcal/mol)

tautomer A	tautomer B	ΔH (A to B) (kcal/mol)	ΔG (A to B) (kcal/mol)
CSCOC(=O)C(O)CN	CSCOC(O)C(=O)CN	11.3	11.0
CSCOC(=O)C(O)CN	CSCOC(O)=C(O)CN	23.8	24.1
CSCOC(=O)C(O)CN	CSCOC(O)C(O)=CN	19.3	19.0
CSCOC(=O)C(O)CN	CSCOC(O)C(O)C=N	16.8	17.8
CSc1csc(C)n1	C=C1NC(SC)=CS1	22.4	22.7
N#CC#Cc1c[nH]cn1	N#CC#Cc1cnc[nH]1	0.3	0.3